Calculated geometry (gas phase, Å, at the energy minimum)

N[C@H]1CCC[C@@H]([N+](=O)[O-])N1, C5H11N3O2:

21
C5H11N3O2
N -2.029 -0.026 0.407
C -1.058 0.983 0.015
C -0.097 1.247 1.166
C 0.874 0.084 1.348
C 1.623 -0.190 0.048
C 0.689 -0.318 -1.137
N -0.008 -1.720 -1.146
O -0.864 -1.872 -2.004
O 0.333 -2.571 -0.341
N -0.264 0.727 -1.197
H -1.589 -0.871 0.746
H -2.623 -0.286 -0.368
H -1.619 1.891 -0.202
H 0.465 2.154 0.939
H -0.674 1.419 2.072
H 0.345 -0.816 1.664
H 1.588 0.314 2.137
H 2.275 0.655 -0.181
H 2.240 -1.081 0.126
H 1.240 -0.360 -2.076
H -0.848 0.636 -2.016

Rotational constants (GHz): 1.965, 1.295, 1.073

N[C@H]1CCCCN1, C5H12N2:

19
C5H12N2
N -0.472 2.410 -0.534
C 0.090 1.080 -0.379
C 0.257 0.607 1.060
C 0.771 -0.829 1.108
C -0.136 -1.741 0.290
C -0.289 -1.194 -1.120
N -0.807 0.168 -1.065
H -1.358 2.451 -0.043
H 0.139 3.101 -0.118
H 1.087 1.098 -0.851
H -0.720 0.669 1.547
H 0.937 1.281 1.584
H 0.840 -1.176 2.139
H 1.782 -0.863 0.693
H 0.268 -2.753 0.252
H -1.123 -1.791 0.755
H -0.987 -1.803 -1.694
H 0.688 -1.242 -1.626
H -0.967 0.530 -1.996

Rotational constants (GHz): 4.462, 2.317, 1.675

NC[C@H]1CCC[C@@H](Br)N1, C6H13BrN2:

22
C6H13BrN2
N 0.765 1.134 2.575
C -0.123 1.348 1.431
C -0.392 0.016 0.742
C -1.284 0.164 -0.482
C -1.175 -1.086 -1.344
C 0.252 -1.249 -1.876
C 1.286 -0.672 -0.922
Br 1.842 1.259 -1.706
N 0.877 -0.622 0.385
H 0.250 0.769 3.365
H 1.185 2.003 2.871
H 0.383 2.005 0.725
H -1.082 1.807 1.697
H -0.890 -0.646 1.460
H -0.977 1.039 -1.057
H -2.310 0.326 -0.153
H -1.877 -1.047 -2.175
H -1.444 -1.953 -0.738
H 0.485 -2.310 -1.989
H 0.366 -0.787 -2.852
H 2.268 -1.113 -1.016
H 1.595 -0.388 1.058

Rotational constants (GHz): 1.333, 0.920, 0.655

NC[C@H]1CCC[C@@H](C(=O)O)N1, C7H14N2O2:

25
C7H14N2O2
N -1.669 2.658 0.415
C -0.239 2.379 0.537
C 0.097 1.081 -0.172
C 1.586 0.772 -0.124
C 1.875 -0.579 -0.770
C 1.007 -1.679 -0.166
C -0.458 -1.258 -0.228
C -1.408 -2.277 0.352
O -2.372 -2.022 1.024
O -1.092 -3.536 -0.014
N -0.626 -0.003 0.469
H -1.957 3.362 1.079
H -1.882 3.018 -0.506
H 0.400 3.176 0.142
H -0.007 2.255 1.595
H -0.198 1.184 -1.234
H 1.897 0.756 0.924
H 2.146 1.563 -0.628
H 2.930 -0.834 -0.665
H 1.669 -0.514 -1.842
H 1.274 -1.834 0.881
H 1.150 -2.619 -0.696
H -0.737 -1.185 -1.297
H -1.781 -4.101 0.358
H -1.605 0.238 0.565

Rotational constants (GHz): 1.594, 0.778, 0.547